Deprotonation enthalpies (calculated, gas phase, 298.15 K, ±0.5 kcal/mol)

**O=[N+]([O-])c1c[nH]c(Cl)n1**

ion formed	atom	deprotonation enthalpy (kcal/mol)
O=[N+]([O-])c1c[n-]c(Cl)n1	N	318.0

**O=[N+]([O-])c1c[nH]c(O)n1**

ion formed	atom	deprotonation enthalpy (kcal/mol)
O=[N+]([O-])c1c[n-]c(O)n1	N	325.2
O=[N+]([O-])c1c[nH]c([O-])n1	O	326.3

**O=[N+]([O-])c1c[nH]c(S)n1**

ion formed	atom	deprotonation enthalpy (kcal/mol)
O=[N+]([O-])c1c[nH]c([S-])n1	S	319.8
O=[N+]([O-])c1c[n-]c(S)n1	N	321.2

**O=[N+]([O-])c1c[nH]c([N+](=O)[O-])n1**

ion formed	atom	deprotonation enthalpy (kcal/mol)
O=[N+]([O-])c1c[n-]c([N+](=O)[O-])n1	N	309.4

**O=[N+]([O-])c1nc(-c2ccccc2)c[nH]1**

ion formed	atom	deprotonation enthalpy (kcal/mol)
O=[N+]([O-])c1nc(-c2ccccc2)c[n-]1	N	323.9

**O=[N+]([O-])c1nc(Br)c[nH]1**

ion formed	atom	deprotonation enthalpy (kcal/mol)
O=[N+]([O-])c1nc(Br)c[n-]1	N	319.4